## Computed enthalpies of homolysis (gas phase, 298.15 K, from a machine-learned potential, ±0.4 kcal/mol)

### NC(=O)c1ncc[nH]1

bond: radicals formed | enthalpy of homolysis (kcal/mol)
C-H: NC(=O)c1nc[c][nH]1 + [H] | 120.8
C-H: NC(=O)c1n[c]c[nH]1 + [H] | 117.9
N-H: [NH]C(=O)c1ncc[nH]1 + [H] | 116.1
C-C: N[C]=O + [c]1ncc[nH]1 | 111.8
C-N: [NH2] + O=[C]c1ncc[nH]1 | 105.7
N-H: NC(=O)C1=NC=C[N]1 + [H] | 103.0

### CC(=O)NCCl

N-H: CC(=O)[N]CCl + [H] | 108.1
C-H: [CH2]C(=O)NCCl + [H] | 98.9
C-N: C[C]=O + [NH]CCl | 94.5
C-H: CC(=O)N[CH]Cl + [H] | 93.7
C-N: CC([NH])=O + [CH2]Cl | 93.2
C-C: [CH3] + O=[C]NCCl | 88.5
C-Cl: [CH2]NC(C)=O + [Cl] | 77.1